# Bond dissociation enthalpy by substituent (computed, gas phase, 298.15 K, from a machine-learned potential, ±1.9 kJ/mol)

substituent  molecule          product                    bond dissociation enthalpy (kJ/mol)
formyl       O=CCC(O)CC=O      O=C[CH]C(O)CC=O + [H]      384.7
methylthio   CSCC(O)CC=O       CS[CH]C(O)CC=O + [H]       394.4
acetamido    CC(=O)NCC(O)CC=O  CC(=O)N[CH]C(O)CC=O + [H]  396.4
mercapto     O=CCC(O)CS        O=CCC(O)[CH]S + [H]        402.5
isopropyl    CC(C)CC(O)CC=O    CC(C)[CH]C(O)CC=O + [H]    419.6

substituent   molecule        product                 bond dissociation enthalpy (kJ/mol)
allyl         C=CCNC(=O)NCCl  C=CCNC(=O)[N]CCl + [H]  440.4
H             NC(=O)NCCl      NC(=O)[N]CCl + [H]      443.9
chloromethyl  O=C(NCCl)NCCl   O=C([N]CCl)NCCl + [H]   445.7
fluoromethyl  O=C(NCF)NCCl    O=C([N]CCl)NCF + [H]    445.9
bromo         O=C(NBr)NCCl    O=C([N]CCl)NBr + [H]    451.4

substituent     molecule               product                        bond dissociation enthalpy (kJ/mol)
cyclopropyl     c1ccc(CC2CC2)cc1       [c]1ccc(CC2CC2)cc1 + [H]       472.1
propargyl       C#CCCc1ccccc1          C#CCCc1cc[c]cc1 + [H]          472.5
4-chlorophenyl  Clc1ccc(Cc2ccccc2)cc1  Clc1ccc(Cc2cc[c]cc2)cc1 + [H]  472.6
difluoromethyl  FC(F)Cc1ccccc1         FC(F)Cc1cc[c]cc1 + [H]         472.8
trimethylsilyl  C[Si](C)(C)Cc1ccccc1   C[Si](C)(C)Cc1cc[c]cc1 + [H]   472.8